# Bonds broken and formed (calculated, isolated molecules, 298.15 K, bond dissociation enthalpies in kJ/mol, machine-learned potential, ±2 kJ/mol)

C#CCC(N)CC#C + BrBr (bromine) → C#CCBr + C#CCC(N)Br
Broken: C-C in C#CCC(N)CC#C 307.1, Br-Br in BrBr (bromine) 192.5
Formed: C-Br in C#CCBr 236.6, C-Br in C#CCC(N)Br 285.7
ΔH = 499.6 - 522.3 = -22.7 kJ/mol